Conformers of CCOc1ccccc1Cl (computed, isolated molecules, atoms numbered as in the SMILES, hydrogens last, machine-learned potential, ±0.1 kcal/mol):

| conformer | shape | relative energy (kcal/mol) |
| --- | --- | --- |
| 1 | C1-C2-O3-C4 180°; C2-O3-C4-C5 0° | 0.00 |
| 2 | C1-C2-O3-C4 78°; C2-O3-C4-C5 4° | 1.25 |